Proton affinities of CC(C)C1NCCCS1 (computed, isolated molecules, 298.15 K, from a machine-learned potential, ±0.5 kcal/mol):

ion formed	atom	proton affinity (kcal/mol)
CC(C)C1[NH2+]CCCS1	N	226.1